# Computed conformers (gas phase, atoms numbered as in the SMILES, hydrogens last, ±0.4 kJ/mol)

## OB(O)c1onc(OC(F)(F)F)c1Cl

{"conformer": "1", "shape": "H15-O1-B2-O3 0°; O1-B2-O3-H16 0°; O1-B2-C4-O5 -179°; N6-C7-O8-C9 3°; C7-O8-C9-F10 61°", "delta_e_kj_per_mol": 0.0}
{"conformer": "2", "shape": "H15-O1-B2-O3 0°; O1-B2-O3-H16 0°; O1-B2-C4-O5 179°; N6-C7-O8-C9 -86°; C7-O8-C9-F10 65°", "delta_e_kj_per_mol": 2.6}

## COC[C@@H](CO)CC(C)=O

{"conformer": "1", "shape": "C1-O2-C3-C4 -179°; O2-C3-C4-C5 -61°; C3-C4-C5-O6 73°; C4-C5-O6-H19 -49°; C3-C4-C7-C8 70°; hydrogen bond O6-H···O2 2.00 Å", "delta_e_kj_per_mol": 0.0}
{"conformer": "2", "shape": "C1-O2-C3-C4 178°; O2-C3-C4-C5 -59°; C3-C4-C5-O6 76°; C4-C5-O6-H19 -52°; C3-C4-C7-C8 171°; hydrogen bond O6-H···O2 2.04 Å", "delta_e_kj_per_mol": 1.0}
{"conformer": "3", "shape": "C1-O2-C3-C4 178°; O2-C3-C4-C5 -70°; C3-C4-C5-O6 174°; C4-C5-O6-H19 -81°; C3-C4-C7-C8 -77°; hydrogen bond O6-H···O10 2.03 Å", "delta_e_kj_per_mol": 3.5}
{"conformer": "4", "shape": "C1-O2-C3-C4 -180°; O2-C3-C4-C5 -67°; C3-C4-C5-O6 173°; C4-C5-O6-H19 45°; C3-C4-C7-C8 156°; hydrogen bond O6-H···O10 2.21 Å", "delta_e_kj_per_mol": 5.1}
{"conformer": "5", "shape": "C1-O2-C3-C4 180°; O2-C3-C4-C5 172°; C3-C4-C5-O6 170°; C4-C5-O6-H19 40°; C3-C4-C7-C8 155°; hydrogen bond O6-H···O10 2.07 Å", "delta_e_kj_per_mol": 5.7}

## C#CCCN(C=O)COC(F)(F)F

{"conformer": "1", "shape": "C2-C3-C4-N5 60°; C3-C4-N5-C6 80°; C4-N5-C6-O7 -3°; C4-N5-C8-O9 -70°; N5-C8-O9-C10 -87°", "delta_e_kj_per_mol": 0.0}
{"conformer": "2", "shape": "C2-C3-C4-N5 -60°; C3-C4-N5-C6 -82°; C4-N5-C6-O7 4°; C4-N5-C8-O9 76°; N5-C8-O9-C10 -162°", "delta_e_kj_per_mol": 1.0}
{"conformer": "3", "shape": "C2-C3-C4-N5 -179°; C3-C4-N5-C6 -79°; C4-N5-C6-O7 -2°; C4-N5-C8-O9 -68°; N5-C8-O9-C10 -89°", "delta_e_kj_per_mol": 4.3}
{"conformer": "4", "shape": "C2-C3-C4-N5 -179°; C3-C4-N5-C6 78°; C4-N5-C6-O7 3°; C4-N5-C8-O9 75°; N5-C8-O9-C10 -173°", "delta_e_kj_per_mol": 5.6}
{"conformer": "5", "shape": "C2-C3-C4-N5 -179°; C3-C4-N5-C6 -85°; C4-N5-C6-O7 4°; C4-N5-C8-O9 75°; N5-C8-O9-C10 -167°", "delta_e_kj_per_mol": 7.3}

## C[S@@](=O)/C=N/Cc1ccc(C(F)(F)F)cc1

{"conformer": "1", "shape": "C1-S2-C4-N5 71°; C4-N5-C6-C7 117°; N5-C6-C7-C8 70°; C9-C10-C11-F12 50°", "delta_e_kj_per_mol": 0.0}
{"conformer": "2", "shape": "C1-S2-C4-N5 51°; C4-N5-C6-C7 119°; N5-C6-C7-C8 -105°; C9-C10-C11-F12 -17°", "delta_e_kj_per_mol": 0.0}
{"conformer": "3", "shape": "C1-S2-C4-N5 50°; C4-N5-C6-C7 118°; N5-C6-C7-C8 69°; C9-C10-C11-F12 99°", "delta_e_kj_per_mol": 0.1}
{"conformer": "4", "shape": "C1-S2-C4-N5 48°; C4-N5-C6-C7 -118°; N5-C6-C7-C8 109°; C9-C10-C11-F12 74°", "delta_e_kj_per_mol": 1.1}
{"conformer": "5", "shape": "C1-S2-C4-N5 44°; C4-N5-C6-C7 -123°; N5-C6-C7-C8 -143°; C9-C10-C11-F12 95°", "delta_e_kj_per_mol": 1.9}

## NC(=O)/C=C/B(O)O

{"conformer": "1", "shape": "H9-N1-C2-O3 -179°; N1-C2-C4-C5 -180°; C4-C5-B6-O7 2°; C5-B6-O7-H13 -179°; C5-B6-O8-H14 0°", "delta_e_kj_per_mol": 0.0}
{"conformer": "2", "shape": "H9-N1-C2-O3 -163°; N1-C2-C4-C5 18°; C4-C5-B6-O7 -4°; C5-B6-O7-H13 -1°; C5-B6-O8-H14 -180°", "delta_e_kj_per_mol": 6.1}
{"conformer": "3", "shape": "H9-N1-C2-O3 4°; N1-C2-C4-C5 178°; C4-C5-B6-O7 -20°; C5-B6-O7-H13 -5°; C5-B6-O8-H14 -180°", "delta_e_kj_per_mol": 6.6}